## Deprotonation enthalpies (computed, isolated molecules, 298.15 K, ±0.4 kcal/mol)

### OC=CC=NCO

ion formed: atom | deprotonation enthalpy (kcal/mol)
[O-]C=CC=NCO: O | 338.0
[O-]CN=CC=CO: O | 358.0

### Nc1ccc(F)cc1

[NH-]c1ccc(F)cc1: N | 365.7